Calculated enthalpies of isomers of C12H14O (gas phase, 298.15 K, ±1 kJ/mol)

isomer: enthalpy above the lowest of these (kJ/mol)
- C=C(C)/C(C)=C\Oc1ccccc1: 10
- C=C(C)/C(C)=C/Oc1ccccc1: 0